Computed binding of pairs of molecules (isolated molecules, best geometry found, against the relaxed molecules far apart, from a machine-learned potential, ±0.1 kcal/mol)

| pair | energy gained on contact (kcal/mol) | closest contact |
| --- | --- | --- |
| NC(N)=[NH2+] with Cc1ccccc1 | 15.4 | H···C 2.27 Å |
| N[C@@H](O)C[SiH3] with Nc1ccccc1 | 5.8 | N···H 2.20 Å |
| c1ccccc1 with N#N | 1.5 | C···N 3.50 Å |
| CNC(C)=O with Cc1ccccc1 | 5.8 | H···C 2.62 Å |
| NO with c1ccc2[nH]ccc2c1 | 7.1 | N···H 2.04 Å |
| CS[C@@H](Br)CO with F | 9.5 | O···H 1.68 Å |